## Bond lengths and angles of C=C[C@H](OC(=O)CC(=O)OC)C1CC1 (computed, isolated molecules, atoms numbered as in the SMILES, hydrogens last)

bond,length (Å)
C1=C2,1.330
C2-C3,1.497
C3-O4,1.442
O4-C5,1.340
C5=O6,1.202
C5-C7,1.510
C7-C8,1.509
C8=O9,1.202
C8-O10,1.341
O10-C11,1.432
C3-C12,1.501
C12-C13,1.503
C13-C14,1.503
C14-C12,1.502

angle,value (degrees)
C1-C2-C3,125.6
C2-C3-O4,108.2
C2-C3-C12,111.7
O4-C3-C12,109.7
C3-O4-C5,117.1
O4-C5-O6,125.4
O4-C5-C7,109.9
O6-C5-C7,124.7
C5-C7-C8,112.2
C7-C8-O9,125.4
C7-C8-O10,110.5
O9-C8-O10,124.1
C8-O10-C11,114.5
C3-C12-C13,118.1